# Calculated bond dissociation enthalpies of COC(=O)CC(=O)Nc1cccc(NC(C)=O)c1 (gas phase, 298.15 K, some bonds left out, ±0.7 kcal/mol)

| bond | radicals formed | bond dissociation enthalpy (kcal/mol) |
| --- | --- | --- |
| C-H | COC(=O)CC(=O)Nc1[c]ccc(NC(C)=O)c1 + hydrogen atom ([H]) | 113.1 |
| C-H | COC(=O)CC(=O)Nc1cc[c]c(NC(C)=O)c1 + hydrogen atom ([H]) | 112.6 |
| C-N | COC(=O)CC([NH])=O + CC(=O)Nc1c[c]ccc1 | 112.5 |
| C-H | COC(=O)CC(=O)Nc1[c]c(NC(C)=O)ccc1 + hydrogen atom ([H]) | 111.9 |
| C-H | COC(=O)CC(=O)Nc1c[c]cc(NC(C)=O)c1 + hydrogen atom ([H]) | 111.4 |
| C-N | COC(=O)CC(=O)Nc1c[c]ccc1 + CC([NH])=O | 109.0 |
| C-H | [CH2]OC(=O)CC(=O)Nc1cccc(NC(C)=O)c1 + hydrogen atom ([H]) | 98.6 |
| N-H | COC(=O)CC(=O)[N]c1cccc(NC(C)=O)c1 + hydrogen atom ([H]) | 98.1 |
| C-H | [CH2]C(=O)Nc1cccc(NC(=O)CC(=O)OC)c1 + hydrogen atom ([H]) | 97.9 |
| N-H | COC(=O)CC(=O)Nc1cccc([N]C(C)=O)c1 + hydrogen atom ([H]) | 95.8 |
| C-H | COC(=O)[CH]C(=O)Nc1cccc(NC(C)=O)c1 + hydrogen atom ([H]) | 90.6 |
| C-O | methyl radical ([CH3]) + CC(=O)Nc1cccc(NC(=O)CC([O])=O)c1 | 89.3 |
| C-C | CO[C]=O + [CH2]C(=O)Nc1cccc(NC(C)=O)c1 | 89.2 |
| C-C | COC(=O)CC(=O)Nc1cccc(N[C]=O)c1 + methyl radical ([CH3]) | 87.6 |
| C-N | COC(=O)C[C]=O + CC(=O)Nc1cccc([NH])c1 | 86.5 |
| C-C | [CH2]C(=O)OC + CC(=O)Nc1cccc(N[C]=O)c1 | 83.3 |
| C-N | COC(=O)CC(=O)Nc1cccc([NH])c1 + acetyl radical (C[C]=O) | 82.3 |